Reaction thermochemistry (calculated, isolated molecules, 298.15 K, ±0.7 kcal/mol)

reaction: type, reaction enthalpy (kcal/mol), ΔG (kcal/mol)
O=Cc1cccc2ccc([N+](=O)[O-])cc12 + ClCl = O=Cc1cccc2ccc([N+](=O)[O-])c(Cl)c12 + Cl: chlorination of the aromatic ring, -15.3, -14.8
O=Cc1cccc2ccc([N+](=O)[O-])cc12 + NO = O=[N+]([O-])c1ccc2cccc(C=NO)c2c1 + O: oxime formation, -13.0, -11.5
CC(=O)NC1CC(CO)CO1 + O = CC(=O)O + NC1CC(CO)CO1: hydrolysis of the C(=O)-N bond, 2.1, 0.7
CC(=O)NC1CC(CO)CO1 = C=C1COC(NC(C)=O)C1 + O: loss of water, 9.0, -3.5
C=CCCC(O)C#N + ClCl = C=CCC(Cl)C(O)C#N + Cl: chlorination of a saturated carbon, -28.8, -28.1
C=CCCC(O)C#N + [H][H] = CCCCC(O)C#N: hydrogenation of the C=C bond, -29.0, -21.5